Tautomeric equilibria, computed (isolated molecules, 298.15 K, machine-learned potential, ±0.03 eV)

tautomer A: tautomer B, ΔH (A to B) (eV), ΔG (A to B) (eV)
O=C(O)COC(=O)NCCO: O=C(NCCO)OC=C(O)O, 1.180, 1.164
O=C(O)COC(=O)NCCO: OCCN=C(O)OC=C(O)O, 1.868, 1.857
O=C(O)COC(=O)NCCO: O=C(O)COC(O)=NCCO, 0.830, 0.830
Cc1ccc(CC(=O)C(O)CC(=O)O)cc1: Cc1ccc(CC(O)=C(O)CC(=O)O)cc1, 0.385, 0.366
Cc1ccc(CC(=O)C(O)CC(=O)O)cc1: Cc1ccc(CC(O)C(=O)C=C(O)O)cc1, 0.290, 0.327
Cc1ccc(CC(=O)C(O)CC(=O)O)cc1: Cc1ccc(C=C(O)C(O)CC(=O)O)cc1, 0.334, 0.331
Cc1ccc(CC(=O)C(O)CC(=O)O)cc1: Cc1ccc(C=C(O)C(O)C=C(O)O)cc1, 1.301, 1.308
COC(=O)C[Si](C)(C)c1cc(Br)c2scnc2c1: COC(O)=C[Si](C)(C)c1cc(Br)c2scnc2c1, 1.008, 1.003
CC(=O)CCCCCCN: C=C(O)CCCCCCN, 0.404, 0.517
CC(=O)CCCCCCN: CC(O)=CCCCCCN, 0.496, 0.517